Reaction thermochemistry (computed, gas phase, 298.15 K, from a machine-learned potential, ±0.02 eV):

reaction: type, heat of reaction (eV), Gibbs energy of reaction (eV)
- C#CCC1C=N1 + ClCl (chlorine) = C#CCC1(Cl)C=N1 + Cl (hydrogen chloride): chlorination of a saturated carbon, -1.335, -1.302
- C#CCC1C=N1 + C (methane) = C#C (acetylene) + CCC1C=N1: exchange of groups with methane, 0.268, 0.273